## Geometry, computed (isolated molecules, Å, at the energy minimum)

18
C6H8N2O2
H -3.2558 1.7374 1.0491
H -2.7581 0.2857 1.9296
C 2.1743 -1.8133 -0.5513
H 2.9555 1.4263 -0.9513
C 2.9811 -0.7261 -0.8711
O -0.7794 -0.3321 0.3959
H -0.7805 1.5873 1.1860
O -3.5227 0.0238 0.0195
C -1.3492 0.9798 0.4826
N 0.9214 -1.6828 -0.1320
H -3.0747 -0.8177 -0.0969
C -2.7659 0.7708 0.9496
H 3.9961 -0.8508 -1.2122
C 2.4058 0.5217 -0.7266
H -1.3228 1.4531 -0.4977
C 0.4822 -0.4262 -0.0337
N 1.1484 0.6902 -0.3045
H 2.5443 -2.8271 -0.6350
SMILES: OCCOc1ncccn1

23
C9H9N3O2
H 2.7212 -1.7600 -0.4487
H -2.7301 -0.3347 3.3810
O 1.2844 0.0496 0.6404
N 0.3497 0.4096 -1.4304
H 2.6000 1.2518 -0.4266
H 4.2135 -0.8479 -0.6737
H 3.2126 0.3787 0.9987
C -0.8131 0.5672 -2.1317
C 0.2259 0.2017 -0.1471
H -4.6007 -0.0112 1.7869
C 3.1314 -0.8050 -0.7962
C -3.5799 0.0258 1.4262
N -3.4359 0.2462 0.1359
H -0.6808 0.7439 -3.1907
O 2.8921 -0.5966 -2.1663
N -2.0334 0.5269 -1.6826
H 1.9887 -0.2557 -2.2330
C -1.2334 -0.1088 1.8640
C -2.1710 0.2957 -0.3429
H -0.3766 -0.2408 2.5078
C -1.0490 0.1228 0.4891
C 2.6028 0.2998 0.1031
C -2.5183 -0.1589 2.3370
SMILES: OCCOc1ncnc2ncccc12

19
C4H8N4O3
N 1.0891 -1.9418 0.8838
H -2.1779 1.3782 -1.2379
H -1.0362 -2.0245 -1.2564
N 1.7867 -0.9494 1.4254
H 1.5424 2.2032 0.8447
C 0.3233 -0.0480 0.1547
C -1.6998 0.4338 -0.9905
C -1.7033 -0.4824 -2.2047
H -0.8476 -0.2186 -2.8367
H 2.5150 -1.1559 2.0865
O -0.3870 0.8378 -0.5517
N 0.2043 -1.3906 0.0831
C 1.3431 0.2647 1.0253
H -2.6094 -0.2753 -2.7738
H 2.2576 2.0096 3.2215
O -1.7355 -1.8551 -1.9050
O 1.4448 1.7838 2.7621
N 1.9208 1.4679 1.4312
H -2.2303 -0.0375 -0.1616
SMILES: OCCOc1nn[nH]c1NO